# Computed enthalpies of isomers (gas phase, 298.15 K, from a machine-learned potential, ±0.2 kcal/mol)

## C10H15BrO

isomer	relative enthalpy (kcal/mol)
C=C[C@H](OC/C=C/Br)C1CCC1	0.4
C=C[C@H](OC/C=C\Br)C1CCC1	0.0

## C13H20O2

isomer	relative enthalpy (kcal/mol)
CC(C)C[C@H](O)[C@@H](O)Cc1ccccc1	0.3
CC(C)C[C@H](O)[C@H](O)Cc1ccccc1	0.0

## C4H3F2N3

isomer	relative enthalpy (kcal/mol)
FC(F)c1cncnn1	0.0
FC(F)c1ccnnn1	15.5

## C8H10O3

isomer	relative enthalpy (kcal/mol)
C=C[C@H]1COC(=O)[C@@H]1C(C)=O	0.0
C=C[C@H]1COC(=O)[C@H]1C(C)=O	1.5